**Conformers of C[C@H]1CC[C@](Cl)(/C=N/O)N[C@H]1[Si](C)(C)COC1CCCCC1, computed (gas phase, atoms numbered as in the SMILES, hydrogens last, ±0.4 kJ/mol)**

conformer: shape | relative energy (kJ/mol)
1: C4-C5-C7-N8 -136°; C7-N8-O9-H32 -180°; N10-C11-Si12-C13 -33°; C11-Si12-C15-O16 167°; Si12-C15-O16-C17 173°; C1 on C2 equatorial; Cl6 on C5 axial; C7 on C5 equatorial; Si12 on C11 axial; O16 on C17 equatorial | 0.0
2: C4-C5-C7-N8 2°; C7-N8-O9-H32 -179°; N10-C11-Si12-C13 93°; C11-Si12-C15-O16 -167°; Si12-C15-O16-C17 179°; C1 on C2 equatorial; Cl6 on C5 axial; C7 on C5 equatorial; Si12 on C11 axial; O16 on C17 equatorial | 3.7
3: C4-C5-C7-N8 -138°; C7-N8-O9-H32 -179°; N10-C11-Si12-C13 -146°; C11-Si12-C15-O16 -178°; Si12-C15-O16-C17 156°; C1 on C2 equatorial; Cl6 on C5 axial; C7 on C5 equatorial; Si12 on C11 axial; O16 on C17 equatorial | 4.4
4: C4-C5-C7-N8 7°; C7-N8-O9-H32 -180°; N10-C11-Si12-C13 -61°; C11-Si12-C15-O16 -45°; Si12-C15-O16-C17 179°; C1 on C2 axial; Cl6 on C5 equatorial; C7 on C5 axial; Si12 on C11 equatorial; O16 on C17 equatorial; hydrogen bond N10-H···O16 2.16 Å | 11.9
5: C4-C5-C7-N8 -132°; C7-N8-O9-H32 179°; N10-C11-Si12-C13 53°; C11-Si12-C15-O16 -70°; Si12-C15-O16-C17 173°; C1 on C2 axial; Cl6 on C5 equatorial; C7 on C5 axial; Si12 on C11 equatorial; O16 on C17 equatorial | 25.0